# Electron affinities of radicals, calculated (isolated molecules, 298.15 K, ±0.02 eV)

radical	anion	electron affinity (eV)
COC(=O)[C]1CCN(C(C)C)C1	COC(=O)[C-]1CCN(C(C)C)C1	1.470
C=Cc1ccc([NH])o1	C=Cc1ccc([NH-])o1	1.485
O=C[CH]CCc1ccc(F)cc1	O=C[CH-]CCc1ccc(F)cc1	2.064